Enthalpies of homolysis (calculated, isolated molecules, 298.15 K, some bonds left out, ±2 kJ/mol)

CC(=O)CC1CC1OC(C)=O:

bond: radicals formed; enthalpy of homolysis (kJ/mol)
- C-C: acetyl radical, C[C]=O + [CH2]C1CC1OC(C)=O; 344
- C-C: methyl radical, [CH3] + CC(=O)OC1CC1C[C]=O; 360
- C-H: CC(=O)[CH]C1CC1OC(C)=O + hydrogen atom, [H]; 378
- C-C: [CH2]C(C)=O + CC(=O)OC1[CH]C1; 395
- C-C: CC(=O)CC1CC1O[C]=O + methyl radical, [CH3]; 401
- C-H: [CH2]C(=O)CC1CC1OC(C)=O + hydrogen atom, [H]; 406
- C-O: CC(=O)CC1[CH]C1 + CC([O])=O; 409
- C-H: [CH2]C(=O)OC1CC1CC(C)=O + hydrogen atom, [H]; 416
- C-H: CC(=O)C[C]1CC1OC(C)=O + hydrogen atom, [H]; 445
- C-H: CC(=O)CC1C[C]1OC(C)=O + hydrogen atom, [H]; 447
- C-H: CC(=O)CC1[CH]C1OC(C)=O + hydrogen atom, [H]; 455

CC(=O)CC1CC1S(C)(=O)=O:

- C-S: CC(=O)CC1CC1[S](=O)=O + methyl radical, [CH3]; 313
- C-C: acetyl radical, C[C]=O + [CH2]C1CC1S(C)(=O)=O; 345
- C-S: CC(=O)CC1[CH]C1 + C[S](=O)=O; 353
- C-C: methyl radical, [CH3] + CS(=O)(=O)C1CC1C[C]=O; 359
- C-H: CC(=O)[CH]C1CC1S(C)(=O)=O + hydrogen atom, [H]; 381
- C-C: [CH2]C(C)=O + CS(=O)(=O)C1[CH]C1; 400
- C-H: [CH2]C(=O)CC1CC1S(C)(=O)=O + hydrogen atom, [H]; 403
- C-H: [CH2]S(=O)(=O)C1CC1CC(C)=O + hydrogen atom, [H]; 435
- C-H: CC(=O)C[C]1CC1S(C)(=O)=O + hydrogen atom, [H]; 445
- C-H: CC(=O)CC1C[C]1S(C)(=O)=O + hydrogen atom, [H]; 450
- C-H: CC(=O)CC1[CH]C1S(C)(=O)=O + hydrogen atom, [H]; 459

CC(=O)NC1CC1CC#N:

- C-C: methyl radical, [CH3] + N#CCC1CC1N[C]=O; 372
- C-H: CC(=O)NC1CC1[CH]C#N + hydrogen atom, [H]; 379
- C-N: acetyl radical, C[C]=O + N#CCC1CC1[NH]; 389
- C-C: CC(=O)NC1[CH]C1 + [CH2]C#N; 392
- C-H: [CH2]C(=O)NC1CC1CC#N + hydrogen atom, [H]; 414
- C-H: CC(=O)N[C]1CC1CC#N + hydrogen atom, [H]; 422
- N-H: CC(=O)[N]C1CC1CC#N + hydrogen atom, [H]; 429
- C-N: CC([NH])=O + N#CCC1[CH]C1; 440
- C-H: CC(=O)NC1C[C]1CC#N + hydrogen atom, [H]; 449
- C-H: CC(=O)NC1[CH]C1CC#N + hydrogen atom, [H]; 456
- C-C: [CH2]C1CC1NC(C)=O + [C]#N; 499

CC(=O)NC1CC1[N+](=O)[O-]:

- C-N: CC(=O)NC1[CH]C1 + O=[N+][O-]; 296
- C-C: methyl radical, [CH3] + O=[C]NC1CC1[N+](=O)[O-]; 373
- C-N: acetyl radical, C[C]=O + [NH]C1CC1[N+](=O)[O-]; 387
- C-H: [CH2]C(=O)NC1CC1[N+](=O)[O-] + hydrogen atom, [H]; 412
- N-H: CC(=O)[N]C1CC1[N+](=O)[O-] + hydrogen atom, [H]; 429
- C-H: CC(=O)N[C]1CC1[N+](=O)[O-] + hydrogen atom, [H]; 429
- C-N: CC([NH])=O + O=[N+]([O-])C1[CH]C1; 432
- C-H: CC(=O)NC1[CH]C1[N+](=O)[O-] + hydrogen atom, [H]; 452
- C-H: CC(=O)NC1C[C]1[N+](=O)[O-] + hydrogen atom, [H]; 459

CC(=O)NC1CC1c1ccc(C(F)(F)F)cc1:

- C-C: methyl radical, [CH3] + O=[C]NC1CC1c1ccc(C(F)(F)F)cc1; 372
- C-N: acetyl radical, C[C]=O + [NH]C1CC1c1ccc(C(F)(F)F)cc1; 384
- C-H: CC(=O)NC1C[C]1c1ccc(C(F)(F)F)cc1 + hydrogen atom, [H]; 411
- C-H: [CH2]C(=O)NC1CC1c1ccc(C(F)(F)F)cc1 + hydrogen atom, [H]; 412
- N-H: CC(=O)[N]C1CC1c1ccc(C(F)(F)F)cc1 + hydrogen atom, [H]; 421
- C-H: CC(=O)N[C]1CC1c1ccc(C(F)(F)F)cc1 + hydrogen atom, [H]; 427
- C-N: CC([NH])=O + FC(F)(F)c1ccc(C2[CH]C2)cc1; 436
- C-H: CC(=O)NC1[CH]C1c1ccc(C(F)(F)F)cc1 + hydrogen atom, [H]; 457
- C-C: CC(=O)NC1CC1c1cc[c]cc1 + F[C](F)F; 465
- C-H: CC(=O)NC1CC1c1[c]cc(C(F)(F)F)cc1 + hydrogen atom, [H]; 472
- C-H: CC(=O)NC1CC1c1c[c]c(C(F)(F)F)cc1 + hydrogen atom, [H]; 476
- C-C: CC(=O)NC1[CH]C1 + FC(F)(F)c1cc[c]cc1; 480
- C-F: CC(=O)NC1CC1c1ccc([C](F)F)cc1 + fluorine atom, [F]; 500

CC(=O)OC1CC1C#N:

- C-O: CC([O])=O + N#CC1[CH]C1; 402
- C-C: methyl radical, [CH3] + N#CC1CC1O[C]=O; 402
- C-H: [CH2]C(=O)OC1CC1C#N + hydrogen atom, [H]; 415
- C-H: CC(=O)OC1C[C]1C#N + hydrogen atom, [H]; 437
- C-H: CC(=O)O[C]1CC1C#N + hydrogen atom, [H]; 448
- C-H: CC(=O)OC1[CH]C1C#N + hydrogen atom, [H]; 466
- C-C: CC(=O)OC1[CH]C1 + [C]#N; 541